## Conformers, calculated (gas phase, atoms numbered as in the SMILES, hydrogens last, machine-learned potential, ±0.1 kcal/mol)

### O=C(O)[C@H]1NC[C@H](C[C@H]2CCCC[C@@H]([N+](=O)[O-])C2)CS1

conformer	shape	relative energy (kcal/mol)
1	O1-C2-O3-H21 -3°; O1-C2-C4-N5 -33°; C6-C7-C8-C9 -174°; C7-C8-C9-C10 175°; C13-C14-N15-O16 86°; C2 on C4 axial; C8 on C7 axial	0.00
2	O1-C2-O3-H21 -3°; O1-C2-C4-N5 -33°; C6-C7-C8-C9 -171°; C7-C8-C9-C10 175°; C13-C14-N15-O16 75°; C2 on C4 axial; C8 on C7 axial	0.01
3	O1-C2-O3-H21 177°; O1-C2-C4-N5 -154°; C6-C7-C8-C9 99°; C7-C8-C9-C10 174°; C13-C14-N15-O16 82°; C2 on C4 equatorial; C8 on C7 equatorial; hydrogen bond O3-H···N5 1.99 Å	0.39
4	O1-C2-O3-H21 177°; O1-C2-C4-N5 -155°; C6-C7-C8-C9 175°; C7-C8-C9-C10 95°; C13-C14-N15-O16 -101°; C2 on C4 equatorial; C8 on C7 equatorial; hydrogen bond O3-H···N5 1.99 Å	0.48
5	O1-C2-O3-H21 1°; O1-C2-C4-N5 141°; C6-C7-C8-C9 174°; C7-C8-C9-C10 -179°; C13-C14-N15-O16 -107°	1.38

### O=C(O)[C@H]1NC[C@H]2OC[C@H](F)[C@H]2N1

conformer	shape	relative energy (kcal/mol)
1	O1-C2-O3-H14 -1°; O1-C2-C4-N5 -11°; C2 on C4 equatorial; O8 on C7 axial; C10 on C12 equatorial	0.00
2	O1-C2-O3-H14 0°; O1-C2-C4-N5 -169°; C2 on C4 equatorial; O8 on C7 axial; C10 on C12 equatorial	0.14
3	O1-C2-O3-H14 178°; O1-C2-C4-N5 -174°; hydrogen bond O3-H···N5 1.91 Å	1.82
4	O1-C2-O3-H14 1°; O1-C2-C4-N5 -108°; C2 on C4 equatorial; O8 on C7 axial; C10 on C12 equatorial	2.36
5	O1-C2-O3-H14 -1°; O1-C2-C4-N5 27°; C2 on C4 equatorial; O8 on C7 axial; C10 on C12 equatorial	3.18

### O=C(O)[C@H]1NC[C@@H]2OC[C@H](F)[C@H]2N1

conformer	shape	relative energy (kcal/mol)
1	O1-C2-O3-H14 178°; O1-C2-C4-N5 -156°; C2 on C4 equatorial; O8 on C7 equatorial; C10 on C12 equatorial; hydrogen bond O3-H···N5 2.03 Å	0.00
2	O1-C2-O3-H14 -1°; O1-C2-C4-N5 -16°; C2 on C4 equatorial; O8 on C7 equatorial; C10 on C12 equatorial	0.43
3	O1-C2-O3-H14 0°; O1-C2-C4-N5 -62°; C2 on C4 equatorial; O8 on C7 equatorial; C10 on C12 equatorial	1.21
4	O1-C2-O3-H14 -178°; O1-C2-C4-N5 30°; C2 on C4 equatorial; O8 on C7 equatorial; C10 on C12 equatorial; hydrogen bond O3-H···N13 2.04 Å	1.21
5	O1-C2-O3-H14 -1°; O1-C2-C4-N5 24°; C2 on C4 equatorial; O8 on C7 equatorial; C10 on C12 equatorial	2.36

### O=C(O)[C@H]1NCCCO1

conformer	shape	relative energy (kcal/mol)
1	O1-C2-O3-H10 -177°; O1-C2-C4-N5 54°; C2 on C4 equatorial; hydrogen bond O3-H···O9 1.92 Å	0.00
2	O1-C2-O3-H10 0°; O1-C2-C4-N5 129°; C2 on C4 equatorial	0.53

### O=C(O)[C@H]1NCc2cncnc2O1

conformer	shape	relative energy (kcal/mol)
1	O1-C2-O3-H14 -2°; O1-C2-C4-N5 -31°	0.00
2	O1-C2-O3-H14 1°; O1-C2-C4-N5 -81°	0.46
3	O1-C2-O3-H14 -176°; O1-C2-C4-N5 53°	1.30

### O=C(O)[C@H]1O[C@H](/C=N\O)C[C@H]1OC(F)(F)F

conformer	shape	relative energy (kcal/mol)
1	O1-C2-O3-H17 -179°; O1-C2-C4-O5 174°; O5-C6-C7-N8 168°; C7-N8-O9-H21 -178°; C10-C11-O12-C13 -102°; hydrogen bond O3-H···O5 1.96 Å	0.00
2	O1-C2-O3-H17 -2°; O1-C2-C4-O5 -33°; O5-C6-C7-N8 173°; C7-N8-O9-H21 -178°; C10-C11-O12-C13 -151°	0.71
3	O1-C2-O3-H17 -3°; O1-C2-C4-O5 -18°; O5-C6-C7-N8 171°; C7-N8-O9-H21 -177°; C10-C11-O12-C13 -101°	0.80
4	O1-C2-O3-H17 2°; O1-C2-C4-O5 159°; O5-C6-C7-N8 171°; C7-N8-O9-H21 -178°; C10-C11-O12-C13 -101°	1.07
5	O1-C2-O3-H17 180°; O1-C2-C4-O5 175°; O5-C6-C7-N8 -56°; C7-N8-O9-H21 179°; C10-C11-O12-C13 -100°; hydrogen bond O3-H···O5 1.95 Å	1.75